Computed heats of reaction (isolated molecules, 298.15 K, ±1.5 to 3 kJ/mol)

{"reaction": "C1=CC(c2ccco2)C1 + nitric acid, O[N+](=O)[O-] ⇌ O=[N+]([O-])c1coc(C2C=CC2)c1 + water, O", "type": "nitration of the aromatic ring with nitric acid", "reaction_enthalpy_kj_per_mol": -117.0, "delta_g_kj_per_mol": -111.5}
{"reaction": "C1=CC(c2ccco2)C1 + hydrogen chloride, Cl ⇌ ClC1CC(c2ccco2)C1", "type": "addition of hydrogen chloride to the C=C bond", "reaction_enthalpy_kj_per_mol": -85.0, "delta_g_kj_per_mol": -39.1}
{"reaction": "C1=CC(c2cccs2)C1 + chlorine, ClCl ⇌ ClC1C=CC1c1cccs1 + hydrogen chloride, Cl", "type": "chlorination of a saturated carbon", "reaction_enthalpy_kj_per_mol": -130.0, "delta_g_kj_per_mol": -128.1}
{"reaction": "C1=CC(c2cccs2)C1 + hydrogen bromide, Br ⇌ BrC1CCC1c1cccs1", "type": "addition of hydrogen bromide to the C=C bond", "reaction_enthalpy_kj_per_mol": -96.1, "delta_g_kj_per_mol": -50.2}
{"reaction": "C1=CCC1 + hydrogen, [H][H] ⇌ cyclobutane, C1CCC1", "type": "hydrogenation of the C=C bond", "reaction_enthalpy_kj_per_mol": -134.0, "delta_g_kj_per_mol": -95.2}
{"reaction": "C1=CCC1 + hydrogen bromide, Br ⇌ bromocyclobutane, BrC1CCC1", "type": "addition of hydrogen bromide to the C=C bond", "reaction_enthalpy_kj_per_mol": -92.7, "delta_g_kj_per_mol": -49.7}
{"reaction": "C=C(C)C1=CC(C#N)C1 + water, O ⇌ C=C(C)C1(O)CC(C#N)C1", "type": "addition of water to the C=C bond", "reaction_enthalpy_kj_per_mol": -46.5, "delta_g_kj_per_mol": 2.8}
{"reaction": "C=C(C)C1=CC(C#N)C1 + water, O ⇌ C=C(C)C1=CC(C(N)=O)C1", "type": "addition of water to the C≡N bond", "reaction_enthalpy_kj_per_mol": -73.9, "delta_g_kj_per_mol": -27.4}
{"reaction": "C=C(C)C1C=C(Br)C1 + hydrogen chloride, Cl ⇌ C=C(C)C1CC(Cl)(Br)C1", "type": "addition of hydrogen chloride to the C=C bond", "reaction_enthalpy_kj_per_mol": -71.4, "delta_g_kj_per_mol": -24.3}
{"reaction": "C=C(C)C1C=C(Br)C1 + hydrogen chloride, Cl ⇌ C=C(C)C1CC(Br)C1Cl", "type": "addition of hydrogen chloride to the C=C bond", "reaction_enthalpy_kj_per_mol": -85.0, "delta_g_kj_per_mol": -38.9}
{"reaction": "C=C(C)C1C=CC1 + hydrogen bromide, Br ⇌ C=C(C)C1CCC1Br", "type": "addition of hydrogen bromide to the C=C bond", "reaction_enthalpy_kj_per_mol": -98.3, "delta_g_kj_per_mol": -52.9}
{"reaction": "C=C(C)C1C=CC1 + bromine, BrBr ⇌ CC(Br)(CBr)C1C=CC1", "type": "addition of bromine to the C=C bond", "reaction_enthalpy_kj_per_mol": -125.4, "delta_g_kj_per_mol": -75.9}
{"reaction": "C=CC1C=C(COC)C1 + chlorine, ClCl ⇌ C=CC1C=C(C(Cl)OC)C1 + hydrogen chloride, Cl", "type": "chlorination of a saturated carbon", "reaction_enthalpy_kj_per_mol": -141.3, "delta_g_kj_per_mol": -138.4}
{"reaction": "C=CC1C=C(COC)C1 + hydrogen chloride, Cl ⇌ C=CC1CC(COC)C1Cl", "type": "addition of hydrogen chloride to the C=C bond", "reaction_enthalpy_kj_per_mol": -89.5, "delta_g_kj_per_mol": -43.4}
{"reaction": "C=CC1C=CC1 + hydrogen chloride, Cl ⇌ C=CC1CC(Cl)C1", "type": "addition of hydrogen chloride to the C=C bond", "reaction_enthalpy_kj_per_mol": -86.9, "delta_g_kj_per_mol": -42.2}
{"reaction": "C=CC1C=CC1 + 1,3-butadiene, C=CC=C ⇌ C1=CCC(C2C=CC2)CC1", "type": "Diels-Alder reaction with 1,3-butadiene", "reaction_enthalpy_kj_per_mol": -166.3, "delta_g_kj_per_mol": -104.5}